Computed positions (bohr), a relaxed molecule. Atoms in the order of the SMILES, hydrogens last

**CC#C[C@H](O)/C=C/OC(F)(F)F**

C4 [C@H]: H16, O5, C6 anticlockwise seen from C3
C6=C7 E: C4 and O8 on opposite sides

atom x y z
C1 -1.319 -5.866 -2.269
C2 -1.754 -3.148 -2.109
C3 -2.147 -0.905 -1.990
C4 -2.569 1.835 -1.908
O5 -2.244 2.966 -4.328
C6 -0.946 3.153 0.015
C7 0.712 1.965 1.463
O8 2.154 3.333 3.169
C9 3.803 1.968 4.544
F10 5.020 3.526 6.055
F11 5.483 0.766 3.098
F12 2.656 0.212 5.943
H13 -3.044 -6.901 -1.850
H14 0.131 -6.455 -0.936
H15 -0.699 -6.384 -4.162
H16 -4.549 2.184 -1.453
H17 -0.542 2.622 -4.858
H18 -1.170 5.180 0.148
H19 1.023 -0.052 1.427